Computed bond lengths and angles (isolated molecules, atoms numbered as in the SMILES, hydrogens last)

**N=C=NCS**

bond: length (Å)
- N1=C2: 1.225
- C2=N3: 1.218
- N3-C4: 1.446
- C4-S5: 1.813

angle: value (degrees)
- N1-C2-N3: 171.4
- C2-N3-C4: 126.4
- N3-C4-S5: 116.7

**N=C=NCc1ccc(F)cc1**

bond: length (Å)
- N1=C2: 1.229
- C2=N3: 1.216
- N3-C4: 1.463
- C4-C5: 1.502
- C5:C6: 1.392
- C6:C7: 1.391
- C7:C8: 1.382
- C8-F9: 1.343
- C8:C10: 1.384
- C10:C11: 1.388
- C11:C5: 1.395

angle: value (degrees)
- N1-C2-N3: 171.1
- C2-N3-C4: 125.7
- N3-C4-C5: 114.1
- C4-C5-C6: 120.7
- C4-C5-C11: 120.3
- C6-C5-C11: 119.0
- C5-C6-C7: 121.0
- C6-C7-C8: 118.3
- C7-C8-F9: 118.8
- C7-C8-C10: 122.4
- F9-C8-C10: 118.8
- C8-C10-C11: 118.4
- C10-C11-C5: 120.9

**N=C=NCc1ccco1**

bond: length (Å)
- N1=C2: 1.228
- C2=N3: 1.217
- N3-C4: 1.462
- C4-C5: 1.482
- C5:C6: 1.356
- C6:C7: 1.432
- C7:C8: 1.354
- C8:O9: 1.360
- O9:C5: 1.364

angle: value (degrees)
- N1-C2-N3: 171.4
- C2-N3-C4: 125.2
- N3-C4-C5: 114.6
- C4-C5-C6: 133.2
- C4-C5-O9: 116.6
- C6-C5-O9: 110.2
- C5-C6-C7: 106.4
- C6-C7-C8: 106.0
- C7-C8-O9: 110.7
- C8-O9-C5: 106.8

**N=C=NCc1ccncc1**

bond: length (Å)
- N1=C2: 1.227
- C2=N3: 1.216
- N3-C4: 1.452
- C4-C5: 1.506
- C5:C6: 1.387
- C6:C7: 1.392
- C7:N8: 1.333
- N8:C9: 1.337
- C9:C10: 1.387
- C10:C5: 1.393

angle: value (degrees)
- N1-C2-N3: 171.1
- C2-N3-C4: 125.6
- N3-C4-C5: 112.1
- C4-C5-C6: 122.8
- C4-C5-C10: 119.5
- C6-C5-C10: 117.7
- C5-C6-C7: 118.8
- C6-C7-N8: 124.1
- C7-N8-C9: 116.5
- N8-C9-C10: 123.8
- C9-C10-C5: 119.1